Computed geometry (gas phase, Å, at the energy minimum)

C[S@@](=O)/C=C/C=C\C=C/CC(=O)O, C9H12O3S:

Rotational constants (GHz): 2.525, 0.168, 0.161

25
C9H12O3S
C -1.31 0.70 2.06
H 2.03 -0.43 -3.24
H -2.24 0.25 2.38
C -0.78 0.34 0.87
C 0.45 0.86 0.33
H 0.98 1.60 0.91
H 2.53 -2.89 -4.23
C 1.10 -0.86 -2.89
C -0.70 1.69 3.00
O -2.84 1.90 4.11
O -1.17 3.28 4.67
H -1.86 3.58 5.27
S 0.31 -2.03 -3.97
C 0.48 -0.50 -1.76
H -0.46 -0.99 -1.54
H 1.68 -3.58 -2.81
C -1.71 2.27 3.96
H 1.27 -4.12 -4.46
H 1.95 0.95 -1.13
H -1.33 -0.39 0.29
O -0.87 -2.55 -3.26
H -0.21 2.52 2.49
C 1.02 0.48 -0.84
C 1.59 -3.29 -3.85
H 0.07 1.22 3.62

C[S@@](=O)/C=C/C=C\C=C\CC(=O)O, C9H12O3S:

Rotational constants (GHz): 1.508, 0.188, 0.175

25
C9H12O3S
O -2.05 1.22 -2.92
H 2.49 1.95 0.99
C 2.25 -0.15 1.42
H 2.59 -0.96 2.05
H -4.89 -0.89 -2.55
H -4.94 0.81 -3.10
C 0.53 -1.60 0.47
C 1.22 -0.33 0.58
O 2.93 0.91 3.95
H -0.72 0.06 -1.36
C -4.40 0.08 -2.50
O 3.65 2.83 3.05
H 0.88 0.49 -0.03
H 4.00 1.06 1.12
C -2.14 -1.26 -2.06
H 3.75 3.03 3.99
H -2.61 -2.24 -2.10
H -0.92 -2.88 -0.32
H 0.89 -2.39 1.12
C -0.50 -1.88 -0.35
H -4.30 0.42 -1.47
C -1.11 -0.95 -1.27
S -2.75 -0.05 -3.21
C 3.16 1.58 2.97
C 2.99 1.15 1.54